Heats of reaction, computed (gas phase, 298.15 K, from a machine-learned potential, ±3 kJ/mol):

| reaction | type | ΔH (kJ/mol) | Gibbs energy of reaction (kJ/mol) |
| --- | --- | --- | --- |
| N#CCS(=O)(=O)NCN + C (methane) → C#N (hydrogen cyanide) + CCS(=O)(=O)NCN | exchange of groups with methane | 14 | 12 |
| COc1ccc(CSSCc2cccs2)cc1 + ClCl (chlorine) → COc1ccc(CSSCc2sccc2Cl)cc1 + Cl (hydrogen chloride) | chlorination of the aromatic ring | -119 | -115 |
| CN(C)c1cncn1C(=O)O + O[N+](=O)[O-] (nitric acid) → CN(C)c1c([N+](=O)[O-])ncn1C(=O)O + O (water) | nitration of the aromatic ring with nitric acid | -115 | -107 |
| CC(C)N1CCC(c2ccccc2)CC1 + ClCl (chlorine) → CC(C)N1CCC(Cl)(c2ccccc2)CC1 + Cl (hydrogen chloride) | chlorination of a saturated carbon | -129 | -124 |
| CCC1CC(=O)N(C=O)C1 + OO (hydrogen peroxide) → CCC1CC(=O)N(C(=O)O)C1 + O (water) | oxidation of the C(=O)-H group with hydrogen peroxide | -357 | -349 |
| CC(C)(C)CNS(C)(=O)=O + C (methane) → CC (ethane) + CC(C)CNS(C)(=O)=O | exchange of groups with methane | 21 | 16 |
| OCCC1CCCN1 → O=CCC1CCCN1 + [H][H] (hydrogen) | loss of hydrogen from the alcohol | 76 | 37 |
| ON=CC1(S)CC1 + [H][H] (hydrogen) → CCC(S)C=NO | opening of the three-membered ring with hydrogen | -146 | -113 |
| C#Cc1ccc(C(=O)OC)[nH]1 + O (water) → C#Cc1ccc(C(=O)O)[nH]1 + CO (methanol) | hydrolysis of the C(=O)-O bond | 21 | 16 |
| CC(=O)OC1C=C1 + ClCl (chlorine) → O=C(CCl)OC1C=C1 + Cl (hydrogen chloride) | chlorination of a saturated carbon | -98 | -94 |
| CC#CC=NC(=O)CS(C)=O + ClCl (chlorine) → CC#CC=NC(=O)CS(=O)CCl + Cl (hydrogen chloride) | chlorination of a saturated carbon | -106 | -102 |
| COCC(C(=O)NCS)[N+](=O)[O-] + O (water) → COCC(C(=O)O)[N+](=O)[O-] + NCS | hydrolysis of the C(=O)-N bond | 37 | 29 |